Computed conformers (gas phase, atoms numbered as in the SMILES, hydrogens last, from a machine-learned potential, ±0.4 kJ/mol)

**O[C@@H](/C=C/CF)c1cccs1**

conformer: shape | ΔE (kJ/mol)
1: H12-O1-C2-C3 -167°; O1-C2-C3-C4 3°; C3-C4-C5-F6 -1°; O1-C2-C7-C8 108° | 0.0
2: H12-O1-C2-C3 -164°; O1-C2-C3-C4 4°; C3-C4-C5-F6 -2°; O1-C2-C7-C8 -86° | 2.8
3: H12-O1-C2-C3 50°; O1-C2-C3-C4 -119°; C3-C4-C5-F6 121°; O1-C2-C7-C8 146° | 5.4
4: H12-O1-C2-C3 58°; O1-C2-C3-C4 9°; C3-C4-C5-F6 121°; O1-C2-C7-C8 111° | 5.9
5: H12-O1-C2-C3 -177°; O1-C2-C3-C4 133°; C3-C4-C5-F6 124°; O1-C2-C7-C8 -43° | 6.2

**O[C@@H](/C=C\CF)c1cccs1**

1: H12-O1-C2-C3 -75°; O1-C2-C3-C4 17°; C3-C4-C5-F6 57°; O1-C2-C7-C8 -91° | 0.0
2: H12-O1-C2-C3 -166°; O1-C2-C3-C4 9°; C3-C4-C5-F6 180°; O1-C2-C7-C8 105° | 0.0
3: H12-O1-C2-C3 -173°; O1-C2-C3-C4 -152°; C3-C4-C5-F6 139°; O1-C2-C7-C8 130° | 0.7
4: H12-O1-C2-C3 -176°; O1-C2-C3-C4 -147°; C3-C4-C5-F6 137°; O1-C2-C7-C8 -31° | 2.1
5: H12-O1-C2-C3 -166°; O1-C2-C3-C4 18°; C3-C4-C5-F6 168°; O1-C2-C7-C8 -85° | 2.5

**O[C@@H](/C=C/Cc1ccccc1)C1CC1**

1: H15-O1-C2-C3 -167°; O1-C2-C3-C4 4°; C3-C4-C5-C6 2°; C4-C5-C6-C7 89°; O1-C2-C12-C13 81° | 0.0
2: H15-O1-C2-C3 48°; O1-C2-C3-C4 -118°; C3-C4-C5-C6 117°; C4-C5-C6-C7 100°; O1-C2-C12-C13 -40° | 1.8
3: H15-O1-C2-C3 -83°; O1-C2-C3-C4 7°; C3-C4-C5-C6 -3°; C4-C5-C6-C7 90°; O1-C2-C12-C13 -150° | 2.2
4: H15-O1-C2-C3 -174°; O1-C2-C3-C4 137°; C3-C4-C5-C6 119°; C4-C5-C6-C7 125°; O1-C2-C12-C13 81° | 2.7
5: H15-O1-C2-C3 54°; O1-C2-C3-C4 12°; C3-C4-C5-C6 4°; C4-C5-C6-C7 89°; O1-C2-C12-C13 81° | 3.5

**O[C@@H](/C=C\Cc1ccccc1)C1CC1**

1: H15-O1-C2-C3 -164°; O1-C2-C3-C4 -130°; C3-C4-C5-C6 118°; C4-C5-C6-C7 123°; O1-C2-C12-C13 79° | 0.0
2: H15-O1-C2-C3 46°; O1-C2-C3-C4 -118°; C3-C4-C5-C6 -111°; C4-C5-C6-C7 76°; O1-C2-C12-C13 -40° | 1.6
3: H15-O1-C2-C3 47°; O1-C2-C3-C4 -118°; C3-C4-C5-C6 -108°; C4-C5-C6-C7 -101°; O1-C2-C12-C13 -40° | 1.6
4: H15-O1-C2-C3 51°; O1-C2-C3-C4 -121°; C3-C4-C5-C6 119°; C4-C5-C6-C7 142°; O1-C2-C12-C13 82° | 2.2
5: H15-O1-C2-C3 -75°; O1-C2-C3-C4 -141°; C3-C4-C5-C6 115°; C4-C5-C6-C7 127°; O1-C2-C12-C13 -161° | 2.6

**O[C@@H](/C=C/Cc1ccccc1)CF**

1: H14-O1-C2-C3 -175°; O1-C2-C3-C4 3°; C3-C4-C5-C6 -2°; C4-C5-C6-C7 88°; O1-C2-C12-F13 60° | 0.0
2: H14-O1-C2-C3 -173°; O1-C2-C3-C4 9°; C3-C4-C5-C6 -118°; C4-C5-C6-C7 -92°; O1-C2-C12-F13 61° | 2.9
3: H14-O1-C2-C3 -68°; O1-C2-C3-C4 -5°; C3-C4-C5-C6 0°; C4-C5-C6-C7 91°; O1-C2-C12-F13 -61° | 4.4
4: H14-O1-C2-C3 -68°; O1-C2-C3-C4 -118°; C3-C4-C5-C6 117°; C4-C5-C6-C7 97°; O1-C2-C12-F13 -62° | 7.1
5: H14-O1-C2-C3 -179°; O1-C2-C3-C4 135°; C3-C4-C5-C6 120°; C4-C5-C6-C7 123°; O1-C2-C12-F13 59° | 7.7

**O[C@@H](/C=C/Cc1ccccc1)Oc1ccccc1**

1: H19-O1-C2-C3 -50°; O1-C2-C3-C4 123°; C3-C4-C5-C6 -3°; C4-C5-C6-C7 89°; O1-C2-O12-C13 74° | 0.0
2: H19-O1-C2-C3 -53°; O1-C2-C3-C4 126°; C3-C4-C5-C6 -120°; C4-C5-C6-C7 66°; O1-C2-O12-C13 75° | 1.4
3: H19-O1-C2-C3 -53°; O1-C2-C3-C4 125°; C3-C4-C5-C6 120°; C4-C5-C6-C7 94°; O1-C2-O12-C13 73° | 1.6
4: H19-O1-C2-C3 -52°; O1-C2-C3-C4 121°; C3-C4-C5-C6 115°; C4-C5-C6-C7 95°; O1-C2-O12-C13 76° | 1.6
5: H19-O1-C2-C3 -52°; O1-C2-C3-C4 -112°; C3-C4-C5-C6 -1°; C4-C5-C6-C7 88°; O1-C2-O12-C13 74° | 2.0